Bond lengths and angles (computed, isolated molecules, atoms numbered as in the SMILES, hydrogens last)

C[C@H]1C[C@@H]1S:

bond: length (Å)
- C1-C2: 1.504
- C2-C3: 1.500
- C3-C4: 1.508
- C4-S5: 1.778
- C4-C2: 1.502

angle: value (degrees)
- C1-C2-C3: 119.7
- C1-C2-C4: 119.1
- C3-C2-C4: 60.3
- C2-C3-C4: 59.9
- C3-C4-S5: 116.3
- C3-C4-C2: 59.8
- S5-C4-C2: 120.8

CN([C@H]1CCC[C@H]1Br)[C@@H]1CCC[C@@H]2CC[C@H]2C[C@@H]1C(=O)O:

bond: length (Å)
- C1-N2: 1.455
- N2-C3: 1.448
- C3-C4: 1.538
- C4-C5: 1.545
- C5-C6: 1.536
- C6-C7: 1.518
- C7-Br8: 1.959
- N2-C9: 1.476
- C9-C10: 1.548
- C10-C11: 1.530
- C11-C12: 1.524
- C12-C13: 1.515
- C13-C14: 1.545
- C14-C15: 1.540
- C15-C16: 1.544
- C16-C17: 1.514
- C17-C18: 1.540
- C18-C19: 1.509
- C19=O20: 1.206
- C19-O21: 1.354
- C7-C3: 1.530
- C18-C9: 1.546
- C16-C13: 1.557

angle: value (degrees)
- C1-N2-C3: 111.5
- C1-N2-C9: 113.1
- C3-N2-C9: 113.5
- N2-C3-C4: 113.0
- N2-C3-C7: 116.0
- C4-C3-C7: 103.4
- C3-C4-C5: 106.1
- C4-C5-C6: 105.6
- C5-C6-C7: 104.5
- C6-C7-Br8: 110.0
- C6-C7-C3: 103.0
- Br8-C7-C3: 111.1
- N2-C9-C10: 114.0
- N2-C9-C18: 107.8

O=S(=O)(c1ccccc1)[C@H]1CNCSC1:

bond: length (Å)
- O1=S2: 1.435
- S2=O3: 1.436
- S2-C4: 1.764
- C4:C5: 1.390
- C5:C6: 1.390
- C6:C7: 1.391
- C7:C8: 1.393
- C8:C9: 1.389
- S2-C10: 1.791
- C10-C11: 1.539
- C11-N12: 1.454
- N12-C13: 1.438
- C13-S14: 1.827
- S14-C15: 1.809
- C9:C4: 1.392
- C15-C10: 1.523

angle: value (degrees)
- O1-S2-O3: 120.6
- O1-S2-C4: 108.1
- O1-S2-C10: 107.1
- O3-S2-C4: 108.1
- O3-S2-C10: 107.9
- C4-S2-C10: 103.9
- S2-C4-C5: 119.5
- S2-C4-C9: 119.0
- C5-C4-C9: 121.5
- C4-C5-C6: 119.0
- C5-C6-C7: 120.0
- C6-C7-C8: 120.5
- C7-C8-C9: 120.0
- C8-C9-C4: 119.0

C1C[C@H]2C[C@H]3CCN[C@@H]3C[C@H]2CN1:

bond: length (Å)
- C1-C2: 1.520
- C2-C3: 1.530
- C3-C4: 1.536
- C4-C5: 1.515
- C5-C6: 1.524
- C6-C7: 1.555
- C7-N8: 1.483
- N8-C9: 1.462
- C9-C10: 1.511
- C10-C11: 1.536
- C11-C12: 1.527
- C12-N13: 1.459
- N13-C1: 1.458
- C11-C3: 1.543
- C9-C5: 1.523

angle: value (degrees)
- C2-C1-N13: 109.0
- C1-C2-C3: 112.2
- C2-C3-C4: 112.6
- C2-C3-C11: 109.9
- C4-C3-C11: 112.8
- C3-C4-C5: 109.0
- C4-C5-C6: 120.0
- C4-C5-C9: 110.9
- C6-C5-C9: 101.4
- C5-C6-C7: 103.2
- C6-C7-N8: 107.7
- C7-N8-C9: 104.5
- N8-C9-C10: 116.1
- N8-C9-C5: 105.0